Calculated reaction thermochemistry (gas phase, 298.15 K, ±0.7 kcal/mol)

reaction,heat of reaction (kcal/mol),Gibbs energy of reaction (kcal/mol)
CS(=O)(=O)CS(=O)(=O)NCBr + ClCl (chlorine) ⇌ O=S(=O)(CCl)CS(=O)(=O)NCBr + Cl (hydrogen chloride),-22.5,-21.7
CS(=O)(=O)CS(=O)(=O)NCBr + Cl (hydrogen chloride) ⇌ CS(=O)(=O)CS(=O)(=O)NCCl + Br (hydrogen bromide),1.9,1.8
CS(=O)(=O)CS(=O)(=O)NCBr + ClCl (chlorine) ⇌ CS(=O)(=O)CS(=O)(=O)NC(Cl)Br + Cl (hydrogen chloride),-23.3,-22.7
CS(=O)(=O)CS(=O)(=O)NCBr + N (ammonia) ⇌ CS(=O)(=O)CS(=O)(=O)NCN + Br (hydrogen bromide),0.9,1.3
CC(C)(CS)Cc1ccccc1 + ClCl (chlorine) ⇌ CC(C)(CS)Cc1ccc(Cl)cc1 + Cl (hydrogen chloride),-29.6,-29.1
CC(C)(CS)Cc1ccccc1 + C (methane) ⇌ CC(C)Cc1ccccc1 + CCS,5.7,2.2
CC(C)(CS)Cc1ccccc1 + ClCl (chlorine) ⇌ CC(C)(CS)C(Cl)c1ccccc1 + Cl (hydrogen chloride),-29.5,-28.7
CC(C)(CS)Cc1ccccc1 + ClCl (chlorine) ⇌ CC(CS)(CCl)Cc1ccccc1 + Cl (hydrogen chloride),-29.4,-28.7
CC(C)(CS)Cc1ccccc1 + ClCl (chlorine) ⇌ CC(C)(CS)Cc1ccccc1Cl + Cl (hydrogen chloride),-29.4,-28.5
CC(C)(CS)Cc1ccccc1 + O[N+](=O)[O-] (nitric acid) ⇌ CC(C)(CS)Cc1ccccc1[N+](=O)[O-] + O (water),-28.2,-26.3
CC(C)(CS)Cc1ccccc1 + O[N+](=O)[O-] (nitric acid) ⇌ CC(C)(CS)Cc1ccc([N+](=O)[O-])cc1 + O (water),-31.0,-29.5
O=C(Br)CC(=O)C1CC1 + [H][H] (hydrogen) ⇌ CC(C)C(=O)CC(=O)Br,-34.9,-26.9
O=C(Br)CC(=O)C1CC1 + O (water) ⇌ O=C(Br)CC(O)(O)C1CC1,-6.4,5.7
O=C(Br)CC(=O)C1CC1 + ClCl (chlorine) ⇌ O=C(Br)C(Cl)C(=O)C1CC1 + Cl (hydrogen chloride),-23.1,-22.5
O=C(Br)CC(=O)C1CC1 + ClCl (chlorine) ⇌ O=C(Br)CC(=O)C1CC1Cl + Cl (hydrogen chloride),-26.9,-26.3
O=C(Br)CC(=O)C1CC1 + C (methane) ⇌ CCC(=O)Br + O=CC1CC1 (formylcyclopropane),6.1,3.6
O=C(Br)CC(=O)C1CC1 + [H][H] (hydrogen) ⇌ CCCC(=O)CC(=O)Br,-33.8,-26.0
O=C(Br)CC(=O)C1CC1 + Cl (hydrogen chloride) ⇌ O=C(Cl)CC(=O)C1CC1 + Br (hydrogen bromide),1.1,0.9
O=C(Br)CC(=O)C1CC1 + CN (methylamine) ⇌ CN=C(CC(=O)Br)C1CC1 + O (water),-0.1,1.0